Calculated conformers (gas phase, atoms numbered as in the SMILES, hydrogens last, ±0.004 eV)

**O=C(Cc1nnn[nH]1)[C@@H]1CCC[C@@H](C(=O)N[C@@H]2CCCCNC2)N1**

{"conformer": "1", "shape": "O1-C2-C3-C4 -19°; C2-C3-C4-N5 -159°; O1-C2-C9-C10 -14°; C12-C13-C14-O15 -29°; C13-C14-N16-C17 176°; C2 on C9 axial; C14 on C13 equatorial; hydrogen bond N8-H···O1 2.16 Å", "relative_energy_ev": 0.000}
{"conformer": "2", "shape": "O1-C2-C3-C4 89°; C2-C3-C4-N5 101°; O1-C2-C9-C10 12°; C12-C13-C14-O15 18°; C13-C14-N16-C17 -172°; C2 on C9 equatorial; C14 on C13 axial; hydrogen bond N24-H···N5 2.26 Å", "relative_energy_ev": 0.039}
{"conformer": "3", "shape": "O1-C2-C3-C4 23°; C2-C3-C4-N5 158°; O1-C2-C9-C10 131°; C12-C13-C14-O15 164°; C13-C14-N16-C17 -180°; C2 on C9 axial; C14 on C13 equatorial; hydrogen bond N8-H···O1 2.15 Å", "relative_energy_ev": 0.094}
{"conformer": "4", "shape": "O1-C2-C3-C4 -115°; C2-C3-C4-N5 107°; O1-C2-C9-C10 -2°; C12-C13-C14-O15 151°; C13-C14-N16-C17 -177°; C2 on C9 equatorial; C14 on C13 axial; hydrogen bond N8-H···O15 1.78 Å", "relative_energy_ev": 0.102}
{"conformer": "5", "shape": "O1-C2-C3-C4 23°; C2-C3-C4-N5 155°; O1-C2-C9-C10 -92°; C12-C13-C14-O15 132°; C13-C14-N16-C17 -178°; hydrogen bond N8-H···O1 2.16 Å; hydrogen bond N24-H···O15 2.15 Å", "relative_energy_ev": 0.294}

**O=C(Cc1nnn[nH]1)[C@@H]1CCC[C@H](C(=O)N[C@@H]2CCCCNC2)N1**

{"conformer": "1", "shape": "O1-C2-C3-C4 28°; C2-C3-C4-N5 160°; O1-C2-C9-C10 6°; C12-C13-C14-O15 81°; C13-C14-N16-C17 164°; hydrogen bond N8-H···O1 2.15 Å", "relative_energy_ev": 0.000}
{"conformer": "2", "shape": "O1-C2-C3-C4 -23°; C2-C3-C4-N5 -156°; O1-C2-C9-C10 -9°; C12-C13-C14-O15 -83°; C13-C14-N16-C17 -179°; C2 on C9 equatorial; C14 on C13 equatorial; hydrogen bond N8-H···O1 2.15 Å", "relative_energy_ev": 0.046}
{"conformer": "3", "shape": "O1-C2-C3-C4 152°; C2-C3-C4-N5 81°; O1-C2-C9-C10 17°; C12-C13-C14-O15 -49°; C13-C14-N16-C17 171°; C2 on C9 equatorial; C14 on C13 equatorial", "relative_energy_ev": 0.061}
{"conformer": "4", "shape": "O1-C2-C3-C4 -15°; C2-C3-C4-N5 -163°; O1-C2-C9-C10 -15°; C12-C13-C14-O15 79°; C13-C14-N16-C17 174°; C2 on C9 equatorial; C14 on C13 equatorial; hydrogen bond N8-H···O1 2.14 Å", "relative_energy_ev": 0.062}
{"conformer": "5", "shape": "O1-C2-C3-C4 -18°; C2-C3-C4-N5 -158°; O1-C2-C9-C10 -18°; C12-C13-C14-O15 -160°; C13-C14-N16-C17 178°; C2 on C9 equatorial; C14 on C13 equatorial; hydrogen bond N8-H···O1 2.15 Å", "relative_energy_ev": 0.103}